Calculated geometry (gas phase, Å, at the energy minimum):

**C[C@H](c1nnn(B(O)O)n1)C(C)(C)C, C7H15BN4O2**

Rotational constants (GHz): 1.536, 0.357, 0.342

29
C[C@H](c1nnn(B(O)O)n1)C(C)(C)C
C -0.89 2.20 0.37
C 0.01 1.06 -0.12
C -0.82 -0.14 -0.41
N -1.71 -0.70 0.46
N -2.24 -1.72 -0.15
N -1.69 -1.76 -1.36
B -2.04 -2.80 -2.37
O -2.96 -3.73 -2.06
O -1.43 -2.76 -3.57
N -0.80 -0.79 -1.56
C 1.20 0.73 0.83
C 2.20 1.89 0.79
C 1.91 -0.53 0.34
C 0.74 0.52 2.27
H -1.44 1.90 1.26
H -0.31 3.09 0.61
H -1.61 2.46 -0.39
H 0.46 1.35 -1.07
H -3.31 -3.62 -1.17
H -0.80 -2.04 -3.63
H 1.76 2.82 1.13
H 3.05 1.67 1.43
H 2.57 2.04 -0.23
H 1.28 -1.41 0.46
H 2.82 -0.69 0.92
H 2.18 -0.45 -0.71
H 1.58 0.21 2.89
H 0.33 1.44 2.70
H -0.03 -0.25 2.34

**C[C@H](c1nnn(C=O)n1)S(=O)(=O)NC1CCSCC1, C9H15N5O3S2**

Rotational constants (GHz): 0.508, 0.185, 0.151

34
C[C@H](c1nnn(C=O)n1)S(=O)(=O)NC1CCSCC1
C 2.21 0.94 -0.80
C 2.29 0.63 0.68
C 2.61 -0.79 0.96
N 3.57 -1.18 1.86
N 3.59 -2.47 1.84
N 2.65 -2.84 0.96
C 2.41 -4.22 0.70
O 1.59 -4.60 -0.07
N 2.03 -1.82 0.38
S 0.76 1.08 1.53
O 0.56 2.47 1.24
O 0.88 0.60 2.87
N -0.39 0.23 0.81
C -1.31 0.78 -0.20
C -1.67 -0.33 -1.18
C -2.56 0.18 -2.30
S -4.14 0.82 -1.71
C -3.47 2.04 -0.56
C -2.52 1.42 0.46
H 1.46 0.32 -1.28
H 3.17 0.74 -1.27
H 1.95 1.99 -0.95
H 3.04 1.24 1.18
H 3.08 -4.83 1.31
H -0.72 -0.54 1.37
H -0.75 1.56 -0.73
H -2.19 -1.13 -0.64
H -0.76 -0.75 -1.59
H -2.81 -0.63 -2.99
H -2.05 0.96 -2.88
H -2.96 2.82 -1.12
H -4.33 2.49 -0.07
H -2.17 2.19 1.15
H -3.06 0.66 1.04

**C[C@H](c1nnn[nH]1)[C@H]1C[C@H](Br)[C@@H](C(F)F)C1, C9H13BrF2N4**

Rotational constants (GHz): 0.492, 0.315, 0.278

29
C[C@H](c1nnn[nH]1)[C@H]1C[C@H](Br)[C@@H](C(F)F)C1
C -3.01 0.08 -0.48
C -1.55 -0.25 -0.77
C -1.12 -1.42 0.07
N -1.55 -1.70 1.28
N -0.86 -2.80 1.68
N -0.04 -3.19 0.77
N -0.19 -2.33 -0.26
C -0.64 0.97 -0.55
C -0.40 1.31 0.94
C 0.97 0.71 1.23
Br 1.79 1.45 2.83
C 1.78 1.00 -0.02
C 3.02 0.16 -0.14
F 3.68 0.48 -1.29
F 2.69 -1.16 -0.23
C 0.77 0.79 -1.16
H -3.14 0.38 0.56
H -3.65 -0.78 -0.66
H -3.34 0.90 -1.12
H -1.46 -0.54 -1.82
H 0.39 -2.42 -1.07
H -1.15 1.81 -1.04
H -1.17 0.92 1.60
H -0.35 2.39 1.07
H 0.90 -0.36 1.42
H 2.10 2.05 0.01
H 3.71 0.27 0.70
H 0.89 -0.21 -1.58
H 0.95 1.49 -1.98

**C[C@H](c1nnnn1C#N)[C@@H](N)C(F)(F)F, C6H7F3N6**

Rotational constants (GHz): 1.086, 0.399, 0.346

22
C[C@H](c1nnnn1C#N)[C@@H](N)C(F)(F)F
C 0.60 -0.31 -1.97
C -0.07 -0.07 -0.62
C -0.13 1.40 -0.34
N 0.80 2.28 -0.59
N 0.32 3.49 -0.16
N -0.85 3.38 0.33
N -1.17 2.05 0.23
C -2.33 1.54 0.69
N -3.31 1.05 1.06
C 0.63 -0.72 0.59
N -0.14 -0.41 1.78
C 0.83 -2.22 0.41
F -0.31 -2.82 0.03
F 1.76 -2.50 -0.51
F 1.22 -2.79 1.55
H 1.65 -0.00 -1.94
H 0.10 0.28 -2.74
H 0.55 -1.36 -2.25
H -1.09 -0.44 -0.65
H 1.62 -0.29 0.70
H -1.03 -0.90 1.78
H 0.35 -0.67 2.62

**C[C@H](c1nnnn1C(C)(C)C)[C@H]1CCCC[C@H]1Br, C13H23BrN4**

Rotational constants (GHz): 0.548, 0.216, 0.190

41
C[C@H](c1nnnn1C(C)(C)C)[C@H]1CCCC[C@H]1Br
C -1.65 1.78 0.78
C -0.61 0.73 0.38
C -1.06 -0.61 0.87
N -1.04 -0.95 2.15
N -1.54 -2.20 2.22
N -1.85 -2.63 1.04
N -1.56 -1.64 0.17
C -1.81 -1.83 -1.28
C -2.46 -3.19 -1.50
C -2.75 -0.73 -1.77
C -0.47 -1.79 -2.02
C 0.79 1.02 0.94
C 1.81 -0.02 0.50
C 3.19 0.25 1.11
C 3.68 1.65 0.75
C 2.67 2.70 1.18
C 1.27 2.44 0.63
Br 1.27 2.78 -1.32
H -1.66 1.90 1.86
H -2.65 1.48 0.47
H -1.43 2.74 0.31
H -0.54 0.71 -0.71
H -3.41 -3.26 -0.97
H -2.64 -3.30 -2.56
H -1.82 -3.99 -1.15
H -3.68 -0.76 -1.20
H -2.99 -0.91 -2.82
H -2.32 0.26 -1.69
H 0.02 -0.82 -1.94
H 0.20 -2.55 -1.63
H -0.65 -1.99 -3.08
H 0.71 0.98 2.03
H 1.89 -0.00 -0.59
H 1.46 -1.01 0.78
H 3.12 0.15 2.20
H 3.90 -0.50 0.77
H 3.83 1.72 -0.33
H 4.64 1.85 1.23
H 2.99 3.70 0.90
H 2.57 2.68 2.28
H 0.58 3.18 1.00

**C[C@H](c1nnnn1C(C)(C)C)[C@@H]1CCCC[C@H]1Br, C13H23BrN4**

Rotational constants (GHz): 0.460, 0.247, 0.190

41
C[C@H](c1nnnn1C(C)(C)C)[C@@H]1CCCC[C@H]1Br
C 0.33 0.38 -2.52
C 0.06 0.02 -1.06
C -1.37 0.33 -0.73
N -1.97 1.47 -1.04
N -3.23 1.37 -0.58
N -3.43 0.24 -0.01
N -2.27 -0.45 -0.08
C -2.19 -1.84 0.44
C -1.06 -1.93 1.46
C -1.98 -2.79 -0.74
C -3.51 -2.17 1.12
C 1.01 0.71 -0.06
C 1.01 2.24 -0.17
C 1.87 2.88 0.91
C 3.30 2.38 0.81
C 3.35 0.86 0.88
C 2.46 0.25 -0.19
Br 2.63 -1.71 -0.09
H 1.37 0.19 -2.77
H -0.29 -0.23 -3.17
H 0.10 1.42 -2.72
H 0.21 -1.05 -0.94
H -1.22 -1.22 2.27
H -0.09 -1.76 1.02
H -1.06 -2.94 1.88
H -2.79 -2.69 -1.45
H -1.96 -3.81 -0.37
H -1.03 -2.61 -1.25
H -3.44 -3.18 1.50
H -4.35 -2.11 0.43
H -3.71 -1.49 1.95
H 0.69 0.45 0.95
H -0.02 2.60 -0.12
H 1.39 2.53 -1.15
H 1.46 2.64 1.89
H 1.84 3.97 0.81
H 3.92 2.80 1.61
H 3.74 2.72 -0.13
H 4.37 0.50 0.75
H 3.00 0.52 1.86
H 2.85 0.49 -1.18